# Bond dissociation enthalpy by substituent (calculated, gas phase, 298.15 K, ±2 kJ/mol)

substituent: molecule | product | bond dissociation enthalpy (kJ/mol)
- hydroxy: OCCc1ccco1 | [CH2]O + [CH2]c1ccco1 | 304
- acetoxy: CC(=O)OCCc1ccco1 | [CH2]OC(C)=O + [CH2]c1ccco1 | 312
- chloro: ClCCc1ccco1 | [CH2]Cl + [CH2]c1ccco1 | 307
- H: CCc1ccco1 | [CH3] + [CH2]c1ccco1 | 312
- cyclopropyl: c1coc(CCC2CC2)c1 | [CH2]c1ccco1 + [CH2]C1CC1 | 301
- chloromethyl: ClCCCc1ccco1 | [CH2]CCl + [CH2]c1ccco1 | 315
- carboxy: O=C(O)CCc1ccco1 | [CH2]C(=O)O + [CH2]c1ccco1 | 297
- ethyl: CCCCc1ccco1 | [CH2]CC + [CH2]c1ccco1 | 310
- fluoro: FCCc1ccco1 | [CH2]F + [CH2]c1ccco1 | 320

- methoxy: COc1nccc(CC#N)n1 | COc1n[c]cc(CC#N)n1 + [H] | 449
- carboxymethyl: N#CCc1ccnc(CC(=O)O)n1 | N#CCc1c[c]nc(CC(=O)O)n1 + [H] | 450
- formyl: N#CCc1ccnc(C=O)n1 | N#CCc1c[c]nc(C=O)n1 + [H] | 452
- methoxycarbonyl: COC(=O)c1nccc(CC#N)n1 | COC(=O)c1n[c]cc(CC#N)n1 + [H] | 450
- isopropyl: CC(C)c1nccc(CC#N)n1 | CC(C)c1n[c]cc(CC#N)n1 + [H] | 446
- H: N#CCc1ccncn1 | N#CCc1c[c]ncn1 + [H] | 449

- carboxymethyl: O=C(O)CCCC1CC1 | [CH2]CC(=O)O + [CH2]C1CC1 | 363
- nitrooxy: O=[N+]([O-])OCCC1CC1 | [CH2]O[N+](=O)[O-] + [CH2]C1CC1 | 368
- methoxymethyl: COCCCC1CC1 | [CH2]COC + [CH2]C1CC1 | 366
- acetoxy: CC(=O)OCCC1CC1 | [CH2]OC(C)=O + [CH2]C1CC1 | 363
- hydroxymethyl: OCCCC1CC1 | [CH2]CO + [CH2]C1CC1 | 362
- isopropyl: CC(C)CCC1CC1 | [CH2]C(C)C + [CH2]C1CC1 | 360
- 2-hydroxyethyl: OCCCCC1CC1 | [CH2]CCO + [CH2]C1CC1 | 360
- acetyl: CC(=O)CCC1CC1 | [CH2]C(C)=O + [CH2]C1CC1 | 341
- phosphonooxy: O=P(O)(O)OCCC1CC1 | [CH2]OP(=O)(O)O + [CH2]C1CC1 | 369
- 4-fluorophenyl: Fc1ccc(CCC2CC2)cc1 | [CH2]c1ccc(F)cc1 + [CH2]C1CC1 | 314
- hydroxy: OCCC1CC1 | [CH2]O + [CH2]C1CC1 | 352
- azidocarbonyl: [N-]=[N+]=NC(=O)CCC1CC1 | [CH2]C(=O)N=[N+]=[N-] + [CH2]C1CC1 | 346